A distorted molecule, calculated positions (Å) and forces (meV/Å, ±9). Atoms in the order of the SMILES, hydrogens last

# O=C(O)C/C(O)=C/c1ccco1

Energy above the relaxed shape: 2129 meV

atom x y z Fx Fy Fz
O1 -0.177 2.272 2.657 968 178 682
C2 -0.797 2.604 1.695 -3935 446 1214
O3 -2.055 3.269 1.862 2391 -1221 -2887
C4 -0.518 2.219 0.320 1667 -920 -1704
C5 0.098 0.791 0.174 -1355 69 -668
O6 1.061 0.513 1.075 185 -641 -758
C7 -0.324 -0.095 -0.801 -774 3697 1420
C8 0.227 -1.362 -0.955 1419 -1619 -786
C9 1.323 -2.027 -0.378 -6008 -3497 -7172
C10 1.277 -3.296 -1.105 -1186 476 -1797
C11 0.215 -3.205 -2.156 8273 -3028 6475
O12 -0.303 -2.113 -2.011 -3931 7081 854
H13 -2.124 3.486 2.760 -63 388 2148
H14 -1.355 2.310 -0.350 -310 257 25
H15 0.284 2.912 -0.002 -361 -106 -113
H16 0.901 1.116 1.798 231 305 860
H17 -1.143 0.332 -1.422 804 -913 271
H18 1.844 -1.738 0.370 3426 1776 4682
H19 1.958 -4.114 -0.977 37 -205 17
H20 -0.081 -3.921 -2.771 -1478 -2521 -2764

Bond to hydrogen, length, relaxed length, force on H away from its neighbour:
O3–H13 0.926 0.966 2178
C4–H14 1.076 1.085 247
C4–H15 1.108 1.096 -295
O6–H16 0.955 0.969 805
C7–H17 1.113 1.079 -1093
C9–H18 0.956 1.074 6066
C10–H19 1.072 1.075 182
C11–H20 0.989 1.075 3985